Vibrations (calculated, gas phase, harmonic):

N#Cc1ccc(/C=C/[C@H](C=O)C(F)(F)F)cc1, C12H8F3NO

Harmonic vibrations (cm^-1): 20, 34, 43, 52, 68, 89, 128, 152, 182, 220, 248, 252, 305, 372, 400, 407, 416, 464, 510, 541, 550, 555, 592, 651, 661, 703, 733, 747, 814, 838, 851, 860, 883, 939, 974, 990, 992, 1035, 1039, 1128, 1145, 1148, 1198, 1216, 1224, 1239, 1264, 1290, 1310, 1331, 1338, 1345, 1382, 1422, 1443, 1548, 1605, 1658, 1713, 1784, 2280, 2986, 3056, 3147, 3186, 3188, 3198, 3212, 3214
Zero-point energy: 109.4 kcal/mol
Entropy at 298.15 K (vibrations below 60 cm^-1 counted as 60): 532.3 J/(mol K)
Rotational constants (GHz): 1.197, 0.172, 0.162

N#Cc1ccc(/C=C\[C@H](Cl)C=O)cc1, C11H8ClNO

Harmonic vibrations (cm^-1): 34, 56, 65, 85, 111, 141, 178, 230, 260, 292, 316, 407, 412, 414, 471, 519, 547, 567, 615, 656, 704, 744, 772, 823, 832, 862, 879, 976, 984, 998, 1009, 1039, 1072, 1086, 1136, 1198, 1212, 1227, 1241, 1249, 1279, 1320, 1349, 1402, 1429, 1446, 1547, 1600, 1657, 1685, 1777, 2281, 2970, 3136, 3157, 3181, 3186, 3198, 3212, 3213
Zero-point energy: 100.7 kcal/mol
Entropy at 298.15 K (vibrations below 60 cm^-1 counted as 60): 479.6 J/(mol K)
Rotational constants (GHz): 1.253, 0.276, 0.257